# Calculated conformers (isolated molecules, atoms numbered as in the SMILES, hydrogens last, from a machine-learned potential, ±0.4 kJ/mol)

## O=C(O)/C=C/C(=O)CCCl

conformer: shape | ΔE (kJ/mol)
1: O1-C2-O3-H11 0°; O1-C2-C4-C5 0°; C4-C5-C6-O7 -2°; C5-C6-C8-C9 -179°; C6-C8-C9-Cl10 179° | 0.0
2: O1-C2-O3-H11 0°; O1-C2-C4-C5 0°; C4-C5-C6-O7 -180°; C5-C6-C8-C9 180°; C6-C8-C9-Cl10 -180° | 0.3
3: O1-C2-O3-H11 0°; O1-C2-C4-C5 180°; C4-C5-C6-O7 0°; C5-C6-C8-C9 -180°; C6-C8-C9-Cl10 -180° | 1.8
4: O1-C2-O3-H11 0°; O1-C2-C4-C5 2°; C4-C5-C6-O7 -176°; C5-C6-C8-C9 159°; C6-C8-C9-Cl10 -72° | 3.5
5: O1-C2-O3-H11 0°; O1-C2-C4-C5 1°; C4-C5-C6-O7 -3°; C5-C6-C8-C9 121°; C6-C8-C9-Cl10 -66° | 4.9

## O=C(O)/C=C\C(=O)CCCl

1: O1-C2-O3-H11 0°; O1-C2-C4-C5 -2°; C4-C5-C6-O7 108°; C5-C6-C8-C9 157°; C6-C8-C9-Cl10 177° | 0.0
2: O1-C2-O3-H11 180°; O1-C2-C4-C5 180°; C4-C5-C6-O7 0°; C5-C6-C8-C9 180°; C6-C8-C9-Cl10 180°; hydrogen bond O3-H···O7 1.64 Å | 1.3
3: O1-C2-O3-H11 -1°; O1-C2-C4-C5 -1°; C4-C5-C6-O7 114°; C5-C6-C8-C9 -110°; C6-C8-C9-Cl10 65° | 1.8
4: O1-C2-O3-H11 180°; O1-C2-C4-C5 -179°; C4-C5-C6-O7 -1°; C5-C6-C8-C9 165°; C6-C8-C9-Cl10 -72°; hydrogen bond O3-H···O7 1.64 Å | 2.8

## NCc1cncc([N+](=O)[O-])c1NN

1: H14-N1-C2-C3 64°; N1-C2-C3-C4 -123°; C6-C7-N8-O9 45°; C7-C11-N12-N13 22°; C11-N12-N13-H21 38°; hydrogen bond N12-H···N1 2.03 Å; hydrogen bond N13-H···O10 2.11 Å | 0.0
2: H14-N1-C2-C3 64°; N1-C2-C3-C4 -125°; C6-C7-N8-O9 50°; C7-C11-N12-N13 28°; C11-N12-N13-H21 -124°; hydrogen bond N12-H···N1 2.05 Å | 3.1
3: H14-N1-C2-C3 66°; N1-C2-C3-C4 113°; C6-C7-N8-O9 -172°; C7-C11-N12-N13 153°; C11-N12-N13-H21 151°; hydrogen bond N12-H···O9 1.81 Å | 6.7
4: H14-N1-C2-C3 -172°; N1-C2-C3-C4 17°; C6-C7-N8-O9 -165°; C7-C11-N12-N13 136°; C11-N12-N13-H21 147°; hydrogen bond N12-H···O9 1.87 Å | 8.2
5: H14-N1-C2-C3 174°; N1-C2-C3-C4 -99°; C6-C7-N8-O9 23°; C7-C11-N12-N13 124°; C11-N12-N13-H21 -50°; hydrogen bond N12-H···O10 1.95 Å; hydrogen bond N13-H···N1 2.11 Å | 11.5

## CC#CNC(=O)NOC(F)(F)F

1: C3-N4-C5-O6 1°; N4-C5-N7-O8 -26°; C5-N7-O8-C9 128°; N7-O8-C9-F10 179° | 0.0
2: C3-N4-C5-O6 180°; N4-C5-N7-O8 160°; C5-N7-O8-C9 117°; N7-O8-C9-F10 -178° | 2.7
3: C3-N4-C5-O6 -179°; N4-C5-N7-O8 -160°; C5-N7-O8-C9 -117°; N7-O8-C9-F10 59° | 2.7
4: C3-N4-C5-O6 163°; N4-C5-N7-O8 -39°; C5-N7-O8-C9 143°; N7-O8-C9-F10 -178° | 10.8
5: C3-N4-C5-O6 2°; N4-C5-N7-O8 -169°; C5-N7-O8-C9 -115°; N7-O8-C9-F10 59° | 16.8